Calculated conformers of COc1c([C@H](O)F)c(NO)nn1CCO (gas phase, atoms numbered as in the SMILES, hydrogens last, ±0.1 kcal/mol)

conformer	shape	energy above the lowest (kcal/mol)
1	C1-O2-C3-C4 -85°; C3-C4-C5-O6 -110°; C4-C5-O6-H20 -45°; C4-C8-N9-O10 -44°; C8-N9-O10-H22 116°; hydrogen bond O6-H···O10 2.02 Å; hydrogen bond O15-H···N11 2.06 Å	0.00
2	C1-O2-C3-C4 85°; C3-C4-C5-O6 41°; C4-C5-O6-H20 -35°; C4-C8-N9-O10 51°; C8-N9-O10-H22 -132°; hydrogen bond O15-H···N11 2.08 Å	2.59
3	C1-O2-C3-C4 -80°; C3-C4-C5-O6 -111°; C4-C5-O6-H20 -44°; C4-C8-N9-O10 -46°; C8-N9-O10-H22 116°; hydrogen bond O6-H···O10 2.01 Å	2.72
4	C1-O2-C3-C4 0°; C3-C4-C5-O6 -101°; C4-C5-O6-H20 -45°; C4-C8-N9-O10 -51°; C8-N9-O10-H22 115°; hydrogen bond O6-H···O10 2.11 Å	2.85
5	C1-O2-C3-C4 -42°; C3-C4-C5-O6 -138°; C4-C5-O6-H20 -37°; C4-C8-N9-O10 -68°; C8-N9-O10-H22 -52°; hydrogen bond O6-H···O10 1.88 Å; hydrogen bond O15-H···N11 2.07 Å	3.30